## Heats of reaction, computed (isolated molecules, 298.15 K, ±3 kJ/mol)

reaction: ΔH (kJ/mol)
CP(C)C(O)Cc1ccncc1 + C (methane) -> CC(O)P(C)C + Cc1ccncc1: 14.8
CP(C)C(O)Cc1ccncc1 + ClCl (chlorine) -> CP(C)C(O)Cc1ccncc1Cl + Cl (hydrogen chloride): -118.9
CP(C)C(O)Cc1ccncc1 + ClCl (chlorine) -> CP(CCl)C(O)Cc1ccncc1 + Cl (hydrogen chloride): -111.0
CP(C)C(O)Cc1ccncc1 + ClCl (chlorine) -> CP(C)C(O)C(Cl)c1ccncc1 + Cl (hydrogen chloride): -122.7
CP(C)CC(N)O -> CP(C)CC(N)=O + [H][H] (hydrogen): 2.0
CP(C)CC(N)O + C (methane) -> CC(N)O + CP(C)C: 9.4
CP(C)CC(N)O -> CP(C)C=CN + O (water): 38.3
CP(C)CC(N)O + ClCl (chlorine) -> CP(CCl)CC(N)O + Cl (hydrogen chloride): -109.3
CP(C)CC(O)[Si](C)(C)C + ClCl (chlorine) -> CP(CCl)CC(O)[Si](C)(C)C + Cl (hydrogen chloride): -106.3
CP(C)CC(O)[Si](C)(C)C + C (methane) -> CC(O)[Si](C)(C)C + CP(C)C: 13.6
CP(C)CC(O)[Si](C)(C)C -> CP(C)C=C[Si](C)(C)C + O (water): 29.5
CP(C)CC(O)[Si](C)(C)C + C (methane) -> CCP(C)C + C[Si](C)(C)CO: 29.6
CP(C)CCO + C (methane) -> CCP(C)C + CO (methanol): 26.5
CP(C)CCO + ClCl (chlorine) -> CP(CCl)CCO + Cl (hydrogen chloride): -113.8
CP(C)CCO -> CP(C)CC=O + [H][H] (hydrogen): 68.4
CP(C)CCO + ClCl (chlorine) -> CP(C)CC(O)Cl + Cl (hydrogen chloride): -143.8
CS(=O)(=O)CC(O)OC(F)(F)F + C (methane) -> CCS(C)(=O)=O + OCOC(F)(F)F: 30.3
CS(=O)(=O)CC(O)OC(F)(F)F + C (methane) -> CC(O)OC(F)(F)F + CS(C)(=O)=O (dimethyl sulfone): 6.7
CS(=O)(=O)CC(O)OC(F)(F)F -> CS(=O)(=O)C=COC(F)(F)F + O (water): 86.2
CS(=O)(=O)CC(O)OC(F)(F)F + ClCl (chlorine) -> CS(=O)(=O)CC(O)(Cl)OC(F)(F)F + Cl (hydrogen chloride): -100.1
CS(=O)C(O)CC(F)(F)F + ClCl (chlorine) -> CS(=O)C(O)(Cl)CC(F)(F)F + Cl (hydrogen chloride): -115.7
CS(=O)C(O)CC(F)(F)F -> CS(=O)C=CC(F)(F)F + O (water): 66.0
CS(=O)C(O)CC(F)(F)F + C (methane) -> CC(F)(F)F + CC(O)S(C)=O: -6.3
CS(=O)C(O)CC(F)(F)F + ClCl (chlorine) -> CS(=O)C(O)C(Cl)C(F)(F)F + Cl (hydrogen chloride): -95.6